**Reaction enthalpies from bond strengths (computed, isolated molecules, 298.15 K, bond dissociation enthalpies in kcal/mol, ±0.5 kcal/mol)**

O=Cc1cnsn1 + F → O=Cc1nsnc1F + [H][H]
Broken: C-H in O=Cc1cnsn1 114.7, F-H in F 136.3
Formed: C-F in O=Cc1nsnc1F 124.7, H-H in [H][H] 104.1
ΔH = 251.0 - 228.8 = 22.2 kcal/mol